# Enthalpies of isomers of C5H8O4, calculated (isolated molecules, 298.15 K, ±0.19 kcal/mol)

isomer                    enthalpy above the lowest of these (kcal/mol)
O=C(O)[C@@H]1O[C@H]1CCO   0.0
O=C(O)[C@@H]1O[C@@H]1CCO  0.5